Calculated electron affinities of radicals (isolated molecules, 298.15 K, ±2 kJ/mol)

radical: anion | electron affinity (kJ/mol)
CN(C)c1ccc2cc([S])oc2c1: CN(C)c1ccc2cc([S-])oc2c1 | 223
[NH]Cc1cnccc1CCC1SCOC2CSCCC21: [NH-]Cc1cnccc1CCC1SCOC2CSCCC21 | 162
CC[N]c1nc(C(C)=O)nc2cnccc12: CC[N-]c1nc(C(C)=O)nc2cnccc12 | 322
[CH2]C(=O)c1nc(NCC)c2ccncc2n1: [CH2-]C(=O)c1nc(NCC)c2ccncc2n1 | 195
[CH2]C(=O)C1CC(CN)CCC1=O: [CH2-]C(=O)C1CC(CN)CCC1=O | 225
CC(=O)[C]1CC(CN)CCC1=O: CC(=O)[C-]1CC(CN)CCC1=O | 259
CC(=O)C1CC(C[NH])CCC1=O: CC(=O)C1CC(C[NH-])CCC1=O | 118
CC(=O)C1CC(CN)C[CH]C1=O: CC(=O)C1CC(CN)C[CH-]C1=O | 197
CP(C)CC(F)[CH]C=O: CP(C)CC(F)[CH-]C=O | 231